Computed electron affinities of radicals (isolated molecules, 298.15 K, ±0.5 kcal/mol):

radical,anion,electron affinity (kcal/mol)
CN(c1nnon1)c1onnc1NC(=O)c1nsc(C=N[O])n1,CN(c1nnon1)c1onnc1NC(=O)c1nsc(C=N[O-])n1,80.2
[O]C(=O)C(C(=O)O)c1ccc(F)cc1,O=C([O-])C(C(=O)O)c1ccc(F)cc1,108.9
O=C(O)[C](C(=O)O)c1ccc(F)cc1,O=C(O)[C-](C(=O)O)c1ccc(F)cc1,78.3
CC[N]c1cccc(C(=O)OC)c1,CC[N-]c1cccc(C(=O)OC)c1,44.1
C1CCC2SCNCC2[N]C1,C1CCC2SCNCC2[N-]C1,27.9
CCC1C[C](OC)C(=O)O1,CCC1C[C-](OC)C(=O)O1,30.3
[CH2]S(=O)COC=CC=O,[CH2-]S(=O)COC=CC=O,57.0
CS(=O)[CH]OC=CC=O,CS(=O)[CH-]OC=CC=O,54.6
C=C(C)C=CC1C[C]1C=O,C=C(C)C=CC1C[C-]1C=O,48.2